Calculated geometry (gas phase, Å, at the energy minimum):

11
C3H2FN3O2
C -0.334 -0.150 -0.200
N -1.462 -0.714 -0.881
H -0.811 1.879 -0.489
F 2.580 0.325 1.555
N -0.192 1.183 -0.115
O -2.266 0.082 -1.354
O -1.531 -1.929 -0.938
C 0.722 -0.754 0.437
N 0.920 1.521 0.554
H 0.920 -1.801 0.556
C 1.453 0.358 0.877
SMILES: O=[N+]([O-])c1cc(F)n[nH]1

22
C9H11ClO
Cl -3.804 0.204 0.104
C -1.552 1.424 0.966
H -2.482 1.227 -2.373
H -1.960 1.698 1.930
C 2.003 -0.986 0.602
O 2.629 -0.053 1.055
H -3.052 2.378 -0.219
C 0.364 0.667 -0.447
C 0.853 -0.784 -0.363
H 1.532 -2.802 1.599
C -1.851 1.157 -1.497
C -0.567 0.818 -1.609
H 0.374 1.097 1.715
C -0.268 1.085 0.845
H -0.158 0.617 -2.592
C 2.325 -2.412 0.959
C -2.494 1.444 -0.186
H 2.355 -3.037 0.067
H 1.251 1.287 -0.611
H 1.202 -1.123 -1.344
H 0.028 -1.447 -0.090
H 3.272 -2.459 1.487
SMILES: CC(=O)C[C@@H]1C=C[C@H](Cl)C=C1

22
C9H11ClO
Cl 3.041 3.092 1.107
H -0.785 -0.379 -1.282
C -1.852 -2.857 -1.017
C 1.976 2.141 -0.025
H 2.338 2.443 -1.006
H -0.518 -0.026 1.726
C -0.404 1.719 0.521
H -2.826 -2.443 -1.275
H -2.132 -0.143 -0.195
H 0.353 3.621 0.049
H -1.411 2.095 0.655
H -1.245 -2.843 -1.923
C 0.564 2.569 0.179
C -0.204 0.248 0.714
C 1.229 -0.155 0.549
H 3.222 0.338 0.105
H 1.459 -1.198 0.718
O -0.755 -2.491 1.065
C -1.188 -2.013 0.040
C -1.108 -0.528 -0.249
C 2.204 0.689 0.209
H -1.959 -3.878 -0.665
SMILES: CC(=O)C[C@@H]1C=C[C@@H](Cl)C=C1

32
C8H14BN3O5S
C -0.512 -2.554 -0.179
O -1.661 -0.587 -2.420
C 0.167 0.938 -0.757
C -1.633 -1.753 -0.136
H 2.656 0.036 1.682
N 1.915 2.072 -2.089
S -2.112 -0.380 -1.085
O -0.441 0.161 2.265
O -3.480 -0.143 -0.752
H 0.018 2.841 -1.719
N -2.360 -2.085 0.973
H -0.418 -0.538 2.923
H 0.532 -0.065 -1.003
H -3.245 -1.664 1.194
H 3.606 2.507 -0.973
H 0.491 2.394 0.783
C 2.528 2.456 -0.859
B 0.784 0.385 1.714
H 2.135 3.436 -0.569
C 0.481 1.873 -1.923
C 0.902 1.409 0.506
H 0.048 1.481 -2.841
N -1.278 0.901 -0.512
H -2.162 -3.529 2.521
H 2.352 1.234 -2.451
C -1.732 -3.093 1.638
C -0.577 -3.405 0.952
O 2.294 1.546 0.219
H 0.129 -4.169 1.224
H 0.243 -2.537 -0.946
H -1.549 1.092 0.446
O 1.881 -0.260 2.173
SMILES: O=S(=O)(N[C@H]1CNCO[C@@H]1B(O)O)c1ccc[nH]1

54
C21H30BrNS
H -0.521 1.048 -2.585
H -4.227 -4.223 -3.093
H 0.811 0.341 3.171
C 1.419 1.957 -1.988
C -0.101 1.710 -1.826
C 0.694 2.966 2.668
H -0.106 -2.724 0.783
Br -2.182 -7.016 -0.637
C -0.313 1.529 0.851
H 3.503 3.222 1.697
H 2.360 0.478 -0.596
H -3.283 -5.718 -3.155
C 0.179 0.934 -0.472
H 1.595 3.248 3.212
H -3.381 3.407 -1.567
H 1.851 1.414 -2.826
C -0.836 -3.185 0.133
H -1.996 -0.473 0.117
C 3.395 2.381 1.006
C 1.485 0.595 2.348
C -1.588 -2.387 -0.727
H 4.038 2.601 0.150
C 0.958 1.860 1.654
H -4.512 -5.518 -1.922
H -0.440 -5.188 0.810
H -1.888 -0.478 -1.634
H -2.758 2.020 -0.656
H 3.240 -0.184 3.325
H 1.440 -0.239 1.642
H 1.621 3.297 0.218
C -1.960 -5.136 -0.697
C -2.690 2.568 -1.595
H -0.868 2.451 0.667
H -0.960 0.840 1.398
S -1.036 3.239 -1.828
C 3.856 1.107 1.707
H -3.096 -2.381 -2.247
C 2.917 0.744 2.852
H 0.312 3.857 2.168
H -0.048 2.645 3.401
C -3.746 -4.990 -2.490
H -2.956 1.914 -2.423
C 1.940 2.302 0.550
C -2.730 -4.375 -1.574
H 0.506 -0.884 -1.316
C -1.432 -0.888 -0.722
H 4.875 1.237 2.075
N -0.040 -0.500 -0.551
H 1.705 3.006 -2.070
C -2.515 -2.995 -1.569
H 3.886 0.278 0.995
C 1.674 1.326 -0.602
C -1.019 -4.561 0.148
H 2.967 1.519 3.622
SMILES: CS[C@H]1C[C@H]2[C@@H]3CCCC[C@]3(C)C[C@]21NCc1ccc(Br)c(C)c1

54
C21H30BrNS
C 2.206 0.606 -1.974
H 1.774 -1.283 -0.828
C -4.317 -2.376 -0.980
H 0.502 -1.543 1.155
H 1.505 1.002 3.685
C -3.259 -1.529 -0.657
H -0.475 -0.737 -1.691
H 3.018 1.205 0.390
C 2.669 0.173 0.542
H -5.561 -0.570 -3.588
C -5.134 -1.993 -2.047
S 1.474 3.220 -1.386
C 3.474 0.168 3.329
Br -6.596 -3.085 -2.554
C 0.527 1.106 0.925
H 3.181 -0.810 3.716
C 1.601 0.271 1.645
H 3.589 -1.682 1.141
C 3.879 -0.645 0.948
C 0.541 0.574 -0.520
C -3.011 -0.348 -1.356
C -3.844 -0.007 -2.416
H -2.600 -1.799 0.158
C 1.877 -0.204 -0.703
N -0.632 -0.228 -0.827
C -4.911 -0.828 -2.765
H 0.814 2.159 0.945
H 3.942 0.699 4.159
C -1.865 0.542 -0.957
H 2.514 1.956 2.601
C 0.988 1.525 -1.708
H -2.077 0.999 0.013
H -0.454 1.001 1.390
H 3.175 1.106 -1.963
H -0.668 3.476 -0.302
C 2.229 0.933 2.868
H 1.750 -1.790 2.381
H 4.616 -0.668 0.142
C 1.004 -1.091 2.010
C 4.494 -0.017 2.202
H 4.899 0.963 1.931
C -0.155 3.946 -1.140
H -1.784 1.365 -1.680
H 5.333 -0.616 2.558
C -4.557 -3.636 -0.204
H -0.757 3.847 -2.042
H -3.664 0.902 -2.975
H -5.538 -3.621 0.269
H -3.799 -3.754 0.567
H -0.012 5.002 -0.922
H 2.114 0.049 -2.905
H -4.530 -4.507 -0.857
H 0.255 1.528 -2.517
H 0.256 -0.957 2.795
SMILES: CS[C@H]1C[C@H]2[C@@H]3CCCC[C@@]3(C)C[C@]21NCc1ccc(Br)c(C)c1